## Bond dissociation enthalpy by substituent, calculated (gas phase, 298.15 K, ±0.5 kcal/mol)

| substituent | molecule | product | bond dissociation enthalpy (kcal/mol) |
| --- | --- | --- | --- |
| tert-butyl | C=Cc1ncccc1C(C)(C)C | C=Cc1n[c]ccc1C(C)(C)C + [H] | 106.6 |
| H | C=Cc1ccccn1 (2-vinylpyridine) | C=Cc1ccc[c]n1 + [H] | 106.7 |
| hydroxymethyl | C=Cc1ncccc1CO | C=Cc1n[c]ccc1CO + [H] | 106.8 |
| cyclopropyl | C=Cc1ncccc1C1CC1 | C=Cc1n[c]ccc1C1CC1 + [H] | 106.8 |
| vinyl | C=Cc1cccnc1C=C | C=Cc1cc[c]nc1C=C + [H] | 106.8 |
| methylsulfonyl | C=Cc1ncccc1S(C)(=O)=O | C=Cc1n[c]ccc1S(C)(=O)=O + [H] | 107.1 |
| trifluoromethyl | C=Cc1ncccc1C(F)(F)F | C=Cc1n[c]ccc1C(F)(F)F + [H] | 107.1 |
| cyano | C=Cc1ncccc1C#N | C=Cc1n[c]ccc1C#N + [H] | 107.3 |
| bromo | C=Cc1ncccc1Br | C=Cc1n[c]ccc1Br + [H] | 107.3 |
| nitro | C=Cc1ncccc1[N+](=O)[O-] | C=Cc1n[c]ccc1[N+](=O)[O-] + [H] | 107.4 |
| amino | C=Cc1ncccc1N | C=Cc1n[c]ccc1N + [H] | 107.6 |
| methoxy | C=Cc1ncccc1OC | C=Cc1n[c]ccc1OC + [H] | 107.9 |

| substituent | molecule | product | bond dissociation enthalpy (kcal/mol) |
| --- | --- | --- | --- |
| ethynyl | C#CCOC(=O)C(O)C=C | C#C[CH2] + C=CC(O)C([O])=O | 77.5 |
| cyano | C=CC(O)C(=O)OCC#N | C=CC(O)C([O])=O + [CH2]C#N | 78.6 |
| methylthio | C=CC(O)C(=O)OCSC | C=CC(O)C([O])=O + [CH2]SC | 84.0 |
| acetyl | C=CC(O)C(=O)OCC(C)=O | C=CC(O)C([O])=O + [CH2]C(C)=O | 85.0 |
| carbamoyl | C=CC(O)C(=O)OCC(N)=O | C=CC(O)C([O])=O + [CH2]C(N)=O | 87.3 |
| nitro | C=CC(O)C(=O)OC[N+](=O)[O-] | C=CC(O)C([O])=O + [CH2][N+](=O)[O-] | 89.4 |
| H | C=CC(O)C(=O)OC | C=CC(O)C([O])=O + [CH3] | 90.9 |
| methyl | C=CC(O)C(=O)OCC | C=CC(O)C([O])=O + [CH2]C | 93.0 |
| hydroxymethyl | C=CC(O)C(=O)OCCO | C=CC(O)C([O])=O + [CH2]CO | 93.1 |
| benzyl | C=CC(O)C(=O)OCCc1ccccc1 | C=CC(O)C([O])=O + [CH2]Cc1ccccc1 | 93.7 |
| tert-butyl | C=CC(O)C(=O)OCC(C)(C)C | C=CC(O)C([O])=O + [CH2]C(C)(C)C | 94.4 |
| fluoro | C=CC(O)C(=O)OCF | C=CC(O)C([O])=O + [CH2]F | 96.3 |

| substituent | molecule | product | bond dissociation enthalpy (kcal/mol) |
| --- | --- | --- | --- |
| H | COc1cccc(C(C)(C)C)c1 | COc1c[c]cc(C(C)(C)C)c1 + [H] | 112.0 |
| dimethylamino | CN(C)COc1cccc(C(C)(C)C)c1 | CN(C)COc1c[c]cc(C(C)(C)C)c1 + [H] | 112.1 |
| methyl | CCOc1cccc(C(C)(C)C)c1 | CCOc1c[c]cc(C(C)(C)C)c1 + [H] | 112.1 |
| hydroxymethyl | CC(C)(C)c1cccc(OCCO)c1 | CC(C)(C)c1c[c]cc(OCCO)c1 + [H] | 112.3 |
| hydroxy | CC(C)(C)c1cccc(OCO)c1 | CC(C)(C)c1c[c]cc(OCO)c1 + [H] | 112.3 |
| ethynyl | C#CCOc1cccc(C(C)(C)C)c1 | C#CCOc1c[c]cc(C(C)(C)C)c1 + [H] | 112.4 |
| methoxycarbonyl | COC(=O)COc1cccc(C(C)(C)C)c1 | COC(=O)COc1c[c]cc(C(C)(C)C)c1 + [H] | 112.4 |
| mercapto | CC(C)(C)c1cccc(OCS)c1 | CC(C)(C)c1c[c]cc(OCS)c1 + [H] | 112.4 |
| acetyl | CC(=O)COc1cccc(C(C)(C)C)c1 | CC(=O)COc1c[c]cc(C(C)(C)C)c1 + [H] | 112.4 |
| carbamoyl | CC(C)(C)c1cccc(OCC(N)=O)c1 | CC(C)(C)c1c[c]cc(OCC(N)=O)c1 + [H] | 112.4 |
| chloro | CC(C)(C)c1cccc(OCCl)c1 | CC(C)(C)c1c[c]cc(OCCl)c1 + [H] | 112.6 |
| bromo | CC(C)(C)c1cccc(OCBr)c1 | CC(C)(C)c1c[c]cc(OCBr)c1 + [H] | 112.6 |